Computed acidities of COc1ccc(C(C)=O)s1 (isolated molecules, 298.15 K, machine-learned potential, ±0.5 kcal/mol)

ion formed: atom | deprotonation enthalpy (kcal/mol)
[CH2-]C(=O)c1ccc(OC)s1: C | 363.2